Relaxed molecules, calculated positions (Å). Atoms in the order of the SMILES, hydrogens last

## O=C(O)C/C(O)=C/c1cccs1

Bonds of each atom but hydrogen, with their lengths:
O1: C2 1.21
C2: O1 1.21, O3 1.34, C4 1.49
O3: C2 1.34, H13 0.97
C4: C2 1.49, C5 1.51, H14 1.08, H15 1.10
C5: C4 1.51, O6 1.36, C7 1.34
O6: C5 1.36, H16 0.97
C7: C5 1.34, C8 1.45, H17 1.08
C8: C7 1.45, C9 1.38, S12 1.72
C9: C8 1.38, C10 1.42, H18 1.07
C10: C9 1.42, C11 1.36, H19 1.07
C11: C10 1.36, S12 1.71, H20 1.08
S12: C8 1.72, C11 1.71

O1: at (-2.69, 2.13, 0.90)
C2: at (-2.80, 1.00, 1.31)
O3: at (-3.99, 0.43, 1.52)
C4: at (-1.65, 0.12, 1.68)
C5: at (-0.50, 0.23, 0.71)
O6: at (-0.08, 1.49, 0.41)
C7: at (0.12, -0.85, 0.22)
C8: at (1.27, -0.85, -0.67)
C9: at (2.00, 0.19, -1.20)
C10: at (3.05, -0.25, -2.05)
C11: at (3.11, -1.61, -2.15)
S12: at (1.88, -2.36, -1.22)
H13: at (-4.67, 1.08, 1.29)
H14: at (-1.97, -0.91, 1.77)
H15: at (-1.31, 0.45, 2.67)
H16: at (-0.83, 2.09, 0.56)
H17: at (-0.26, -1.81, 0.53)
H18: at (1.78, 1.22, -0.99)
H19: at (3.73, 0.41, -2.55)
H20: at (3.80, -2.21, -2.72)

## Cc1ccc(CCOO)cc1

Bonds of each atom but hydrogen, with their lengths:
C1: C2 1.50, H12 1.09, H13 1.10, H14 1.09
C2: C1 1.50, C3 1.39, C11 1.40
C3: C2 1.39, C4 1.39, H15 1.08
C4: C3 1.39, C5 1.40, H16 1.08
C5: C4 1.40, C6 1.51, C10 1.39
C6: C5 1.51, C7 1.52, H17 1.09, H18 1.09
C7: C6 1.52, O8 1.42, H19 1.09, H20 1.09
O8: C7 1.42, O9 1.45
O9: O8 1.45, H21 0.96
C10: C5 1.39, C11 1.39, H22 1.08
C11: C2 1.40, C10 1.39, H23 1.08

C1: at (0.13, -1.42, -3.25)
C2: at (0.28, -0.78, -1.90)
C3: at (0.59, -1.53, -0.77)
C4: at (0.74, -0.93, 0.47)
C5: at (0.58, 0.45, 0.63)
C6: at (0.66, 1.09, 1.99)
C7: at (-0.70, 1.29, 2.63)
O8: at (-1.41, 0.08, 2.82)
O9: at (-2.21, -0.16, 1.63)
C10: at (0.27, 1.20, -0.50)
C11: at (0.13, 0.60, -1.75)
H12: at (-0.59, -0.89, -3.87)
H13: at (1.09, -1.42, -3.78)
H14: at (-0.20, -2.46, -3.16)
H15: at (0.71, -2.60, -0.87)
H16: at (0.98, -1.53, 1.34)
H17: at (1.15, 2.06, 1.92)
H18: at (1.26, 0.46, 2.65)
H19: at (-1.33, 1.98, 2.06)
H20: at (-0.58, 1.69, 3.64)
H21: at (-1.59, -0.66, 1.09)
H22: at (0.14, 2.27, -0.41)
H23: at (-0.12, 1.21, -2.61)